**Geometry, calculated (isolated molecules, Å, at the energy minimum)**

47
C16H23N5O3
N 2.4219 1.7007 -0.0943
H 2.3050 -0.8775 4.3799
H 2.5268 -1.6019 -2.7132
C -0.5668 -1.6875 0.8624
C -1.4920 4.0638 -2.0238
H 0.0469 -1.4557 3.5791
O 1.6577 1.2825 0.9987
H 2.5857 0.1025 2.9338
H -0.4708 1.2892 2.6581
N -1.6524 1.0817 0.9652
H -1.4077 -1.2910 0.2938
H -0.3059 2.5785 0.2354
H 1.3526 -2.0322 2.5575
H 1.7734 1.4061 4.6210
C 1.8174 -0.2653 3.6166
H -0.1064 -3.0288 -3.3471
C -0.9398 0.4975 2.0825
C 0.8209 -1.1336 2.8776
C 1.4381 -0.2913 -0.5501
N -2.8369 0.5949 0.5944
H 1.2287 -2.8412 0.4725
C 0.9119 -1.5406 -1.1940
H -1.4628 -2.8734 -2.2341
C -0.1463 -1.1473 -2.2510
O 1.1271 0.8203 4.2245
H -0.4476 3.7534 -2.0421
C -2.2434 2.1203 -0.8256
H -1.6329 4.7377 -1.1720
H -1.6944 4.6069 -2.9425
C 2.0498 -2.2237 -1.9293
C 0.3748 -2.4384 -0.0758
C 1.0814 0.1028 0.6970
H -0.1367 -3.2975 -0.5060
H 2.7896 0.8858 -1.9402
H -1.4626 -1.9737 -3.7415
H -3.3044 3.0625 -2.2111
H -0.9901 -2.3801 1.5925
C 2.2791 0.7651 -0.9982
N -3.2072 1.2245 -0.4943
H -1.6867 0.0040 2.7018
C 0.1170 -0.5386 1.6391
C -1.2324 2.0513 0.1072
H 0.3502 -0.5240 -3.0007
N -2.3415 2.8905 -1.9701
O 2.4286 -3.3494 -1.7293
H -0.8877 -0.5033 -1.7745
C -0.8293 -2.3265 -2.9298
SMILES: CC[C@]1(C=O)CC[C@](CCO)(Cn2cc(NC)nn2)c2oncc21